## Computed bond dissociation enthalpies (isolated molecules, 298.15 K, some bonds left out, from a machine-learned potential, ±2 kJ/mol)

### C=CCC(N)=NC

bond: radicals formed; bond dissociation enthalpy (kJ/mol)
C-H: [CH]=CCC(N)=NC + [H]; 465.3
C-H: C=[C]CC(N)=NC + [H]; 453.1
N-H: C=CCC([NH])=NC + [H]; 412.9
C-N: C=CC[C]=NC + [NH2]; 405.9
C-C: [CH]=C + [CH2]C(N)=NC; 392.7
C-H: [CH2]N=C(N)CC=C + [H]; 372.7
C-H: C=C[CH]C(N)=NC + [H]; 353.3
C-N: C=CCC(=[N])N + [CH3]; 326.6
C-C: [CH2]C=C + CN=[C]N; 319.6

### C=CCCC(=NC)C(F)(F)F

C-F: C=CCCC(=NC)[C](F)F + [F]; 496.6
C-H: [CH]=CCCC(=NC)C(F)(F)F + [H]; 467.8
C-H: C=[C]CCC(=NC)C(F)(F)F + [H]; 453.1
C-C: [CH]=C + [CH2]CC(=NC)C(F)(F)F; 421.9
C-C: C=CCC[C]=NC + F[C](F)F; 380.4
C-C: [CH2]CC=C + CN=[C]C(F)(F)F; 377.5
C-H: [CH2]N=C(CCC=C)C(F)(F)F + [H]; 366.5
C-H: C=C[CH]CC(=NC)C(F)(F)F + [H]; 358.0
C-N: C=CCCC(=[N])C(F)(F)F + [CH3]; 315.5
C-C: [CH2]C=C + [CH2]C(=NC)C(F)(F)F; 272.3

### C=CCCC(=NC)c1ccc(N)cc1

C-H: C=CCCC(=NC)c1c[c]c(N)cc1 + [H]; 473.8
C-H: [CH]=CCCC(=NC)c1ccc(N)cc1 + [H]; 465.1
C-H: C=CCCC(=NC)c1[c]cc(N)cc1 + [H]; 463.4
C-H: C=[C]CCC(=NC)c1ccc(N)cc1 + [H]; 449.8
C-N: C=CCCC(=NC)c1cc[c]cc1 + [NH2]; 438.8
C-C: C=CCC[C]=NC + Nc1cc[c]cc1; 424.3
C-C: [CH]=C + [CH2]CC(=NC)c1ccc(N)cc1; 420.8
C-H: C=CC[CH]C(=NC)c1ccc(N)cc1 + [H]; 376.0
N-H: C=CCCC(=NC)c1ccc([NH])cc1 + [H]; 376.0
C-C: [CH2]CC=C + CN=[C]c1ccc(N)cc1; 357.2
C-H: C=C[CH]CC(=NC)c1ccc(N)cc1 + [H]; 356.4
C-H: [CH2]N=C(CCC=C)c1ccc(N)cc1 + [H]; 346.1
C-N: C=CCCC(=[N])c1ccc(N)cc1 + [CH3]; 302.2
C-C: [CH2]C=C + [CH2]C(=NC)c1ccc(N)cc1; 270.7

### C=CCCC(C=O)=NC

C-H: [CH]=CCCC(C=O)=NC + [H]; 465.7
C-H: C=[C]CCC(C=O)=NC + [H]; 451.0
C-C: [CH]=C + [CH2]CC(C=O)=NC; 421.4
C-H: C=CCCC([C]=O)=NC + [H]; 377.8
C-H: C=CC[CH]C(C=O)=NC + [H]; 377.3
C-C: [CH2]CC=C + CN=[C]C=O; 369.6
C-H: C=C[CH]CC(C=O)=NC + [H]; 357.8
C-H: [CH2]N=C(C=O)CCC=C + [H]; 350.2
C-C: C=CCC[C]=NC + [CH]=O; 337.3
C-N: C=CCCC(=[N])C=O + [CH3]; 312.8
C-C: [CH2]C=C + [CH2]C(C=O)=NC; 268.9

### CC#CCC(=NC)N(C)C

C-C: [CH3] + [C]#CCC(=NC)N(C)C; 526.6
C-C: [C]#CC + [CH2]C(=NC)N(C)C; 488.5
C-H: [CH2]N(C)C(CC#CC)=NC + [H]; 388.3
C-H: [CH2]C#CCC(=NC)N(C)C + [H]; 380.4
C-H: [CH2]N=C(CC#CC)N(C)C + [H]; 364.5
C-N: CC#CC[C]=NC + C[N]C; 360.7
C-H: CC#C[CH]C(=NC)N(C)C + [H]; 353.0
C-N: CC#CCC([N]C)=NC + [CH3]; 318.1
C-N: CC#CCC(=[N])N(C)C + [CH3]; 317.5
C-C: [CH2]C#CC + CN=[C]N(C)C; 312.0

### CC#CCC(CC)=NC

C-C: [CH3] + [C]#CCC(CC)=NC; 525.2
C-C: [C]#CC + [CH2]C(CC)=NC; 474.9
C-H: [CH2]CC(CC#CC)=NC + [H]; 424.8
C-H: [CH2]C#CCC(CC)=NC + [H]; 380.5
C-H: [CH2]N=C(CC)CC#CC + [H]; 368.3
C-H: CC#CCC([CH]C)=NC + [H]; 367.3
C-C: CC#CC[C]=NC + [CH2]C; 365.8
C-H: CC#C[CH]C(CC)=NC + [H]; 337.1
C-C: [CH2]C(CC#CC)=NC + [CH3]; 330.7
C-C: [CH2]C#CC + CC[C]=NC; 309.6
C-N: CC#CCC(=[N])CC + [CH3]; 300.6

### CC#CCC(CN)=NC

C-C: [CH3] + [C]#CCC(CN)=NC; 527.2
C-C: [C]#CC + [CH2]C(CN)=NC; 476.8
N-H: CC#CCC(C[NH])=NC + [H]; 422.0
C-H: [CH2]C#CCC(CN)=NC + [H]; 380.7
C-H: [CH2]N=C(CN)CC#CC + [H]; 369.3
C-H: CC#C[CH]C(CN)=NC + [H]; 344.2
C-C: CC#CC[C]=NC + [CH2]N; 340.7
C-H: CC#CCC([CH]N)=NC + [H]; 321.5
C-N: [CH2]C(CC#CC)=NC + [NH2]; 316.5
C-C: [CH2]C#CC + CN=[C]CN; 311.6
C-N: CC#CCC(=[N])CN + [CH3]; 304.4

### CC#CCC=NC

C-C: [CH3] + [C]#CCC=NC; 525.5
C-C: [C]#CC + [CH2]C=NC; 469.7
C-H: CC#CC[C]=NC + [H]; 411.3
C-H: [CH2]C#CCC=NC + [H]; 380.8
C-H: [CH2]N=CCC#CC + [H]; 373.7
C-H: CC#C[CH]C=NC + [H]; 334.3
C-C: [CH2]C#CC + [CH]=NC; 324.9
C-N: CC#CCC=[N] + [CH3]; 313.1